**Bond dissociation enthalpies, calculated (isolated molecules, 298.15 K, from a machine-learned potential, ±0.4 kcal/mol)**

**CC(C)(Br)CCN**

bond	radicals formed	bond dissociation enthalpy (kcal/mol)
C-C	methyl radical, [CH3] + C[C](Br)CCN	87.1
C-Br	C[C](C)CCN + bromine atom, [Br]	70.7
C-C	C[C](C)Br + [CH2]CN	87.5
C-C	[CH2]C(C)(C)Br + [CH2]N	79.5
C-N	[CH2]CC(C)(C)Br + amino radical, [NH2]	85.0
C-H	[CH2]C(C)(Br)CCN + hydrogen atom, [H]	99.9
C-H	CC(C)(Br)[CH]CN + hydrogen atom, [H]	96.6
C-H	CC(C)(Br)C[CH]N + hydrogen atom, [H]	90.7
N-H	CC(C)(Br)CC[NH] + hydrogen atom, [H]	99.3

**mercaptocyclopentane, SC1CCCC1**

bond	radicals formed	bond dissociation enthalpy (kcal/mol)
C-S	sulfanyl radical, [SH] + [CH]1CCCC1	71.6
S-H	[S]C1CCCC1 + hydrogen atom, [H]	87.2
C-H	S[C]1CCCC1 + hydrogen atom, [H]	90.9
C-H	SC1[CH]CCC1 + hydrogen atom, [H]	96.0
C-H	SC1C[CH]CC1 + hydrogen atom, [H]	96.3

**CSc1nn[nH]c1C(N)=O**

bond	radicals formed	bond dissociation enthalpy (kcal/mol)
C-S	methyl radical, [CH3] + NC(=O)c1[nH]nnc1[S]	67.2
C-S	C[S] + NC(=O)c1[c]nn[nH]1	95.0
C-C	CSc1[c][nH]nn1 + N[C]=O	114.2
C-N	CSc1nn[nH]c1[C]=O + amino radical, [NH2]	103.1
C-H	[CH2]Sc1nn[nH]c1C(N)=O + hydrogen atom, [H]	96.3
N-H	CSC1=C(C(N)=O)[N]N=N1 + hydrogen atom, [H]	94.2
N-H	CSc1nn[nH]c1C([NH])=O + hydrogen atom, [H]	114.2

**[SiH3]C1C=CNC=C1**

bond	radicals formed	bond dissociation enthalpy (kcal/mol)
C-Si	[SiH3] + [CH]1C=CNC=C1	56.3
Si-H	[SiH2]C1C=CNC=C1 + hydrogen atom, [H]	91.3
C-H	[SiH3][C]1C=CNC=C1 + hydrogen atom, [H]	68.0
C-H	[SiH3]C1[C]=CNC=C1 + hydrogen atom, [H]	113.3
C-H	[SiH3]C1C=[C]NC=C1 + hydrogen atom, [H]	110.3
N-H	[SiH3]C1C=C[N]C=C1 + hydrogen atom, [H]	77.5